Enthalpies of isomers, computed (gas phase, 298.15 K):

C12H10F4O (±0.3 kcal/mol)

isomer	enthalpy above the lowest of these (kcal/mol)
C=CO[C@H](/C=C\F)c1ccc(C(F)(F)F)cc1	0.0
C=CO[C@H](/C=C/F)c1ccc(C(F)(F)F)cc1	0.4

C6H6F3N (±0.2 kcal/mol)

isomer	enthalpy above the lowest of these (kcal/mol)
N#CC/C=C/CC(F)(F)F	0.0
N#CC/C=C\CC(F)(F)F	1.9

C14H11BrO2 (±0.7 kcal/mol)

isomer	enthalpy above the lowest of these (kcal/mol)
COC(=O)c1cc(Br)cc(-c2ccccc2)c1	0.0
O=C(OCBr)c1cccc(-c2ccccc2)c1	0.4

C8H14N2 (±0.2 kcal/mol)

isomer	enthalpy above the lowest of these (kcal/mol)
NC/C=C/C=C/C=C/CN	0.0
NC/C=C/C=C\C=C\CN	1.3
NC\C=C/C=C/C=C/CN	1.4
NC\C=C/C=C/C=C\CN	2.9

C15H28N2O2S (±0.3 kcal/mol)

isomer	enthalpy above the lowest of these (kcal/mol)
CO[C@]1(CS[C@@H]2CCCCN2)CCN[C@H](CC(C)=O)C1	0.0
CO[C@]1(CS[C@@H]2CCCCN2)CCN[C@@H](CC(C)=O)C1	0.7
CO[C@]1(CS[C@H]2CCCCN2)CCN[C@H](CC(C)=O)C1	0.8
CO[C@]1(CS[C@H]2CCCCN2)CCN[C@@H](CC(C)=O)C1	4.5

C8H12O2S (±0.2 kcal/mol)

isomer	enthalpy above the lowest of these (kcal/mol)
C#C[C@H]1CCC[C@@H]1S(C)(=O)=O	0.0
C#C[C@H]1CCC[C@H]1S(C)(=O)=O	3.3